# Enthalpies of isomers, computed (gas phase, 298.15 K)

## C5H9NOSi (±0.18 kcal/mol)

{"isomer": "C=C(/C=C/[SiH3])C(N)=O", "enthalpy_above_the_lowest_of_these_kcal_per_mol": 0.0}
{"isomer": "C=C(/C=C\\[SiH3])C(N)=O", "enthalpy_above_the_lowest_of_these_kcal_per_mol": 1.9}

## C7H14OSi (±0.4 kcal/mol)

{"isomer": "CCC(=C=O)[Si](C)(C)C", "enthalpy_above_the_lowest_of_these_kcal_per_mol": 0.0}
{"isomer": "CC(=C=O)C[Si](C)(C)C", "enthalpy_above_the_lowest_of_these_kcal_per_mol": 8.7}
{"isomer": "CC(C)(C)CC([SiH3])=C=O", "enthalpy_above_the_lowest_of_these_kcal_per_mol": 27.5}
{"isomer": "C#CC[C@@H](O)[Si](C)(C)C", "enthalpy_above_the_lowest_of_these_kcal_per_mol": 34.3}
{"isomer": "COCC#C[Si](C)(C)C", "enthalpy_above_the_lowest_of_these_kcal_per_mol": 34.6}

## C9H13F3O (±0.2 kcal/mol)

{"isomer": "CC(=O)[C@H]1CC[C@H](C(F)(F)F)CC1", "enthalpy_above_the_lowest_of_these_kcal_per_mol": 0.0}
{"isomer": "CC(=O)[C@H]1CC[C@@H](C(F)(F)F)CC1", "enthalpy_above_the_lowest_of_these_kcal_per_mol": 0.6}

## C8H17NO (±0.5 kcal/mol)

{"isomer": "C[C@@H]1CN(C(C)(C)C)CO1", "enthalpy_above_the_lowest_of_these_kcal_per_mol": 0.0}
{"isomer": "C=CCC[C@@H](CN)CCO", "enthalpy_above_the_lowest_of_these_kcal_per_mol": 6.6}
{"isomer": "COC[N@@]1C[C@@H]1C(C)(C)C", "enthalpy_above_the_lowest_of_these_kcal_per_mol": 22.5}

## C7H9ClOS (±0.5 kcal/mol)

{"isomer": "O[C@@H](Cl)CCc1cccs1", "enthalpy_above_the_lowest_of_these_kcal_per_mol": 0.0}
{"isomer": "OC[C@@H](CCl)c1cccs1", "enthalpy_above_the_lowest_of_these_kcal_per_mol": 5.3}
{"isomer": "CO[C@@H](Cl)Cc1cccs1", "enthalpy_above_the_lowest_of_these_kcal_per_mol": 10.4}
{"isomer": "CCOc1sccc1CCl", "enthalpy_above_the_lowest_of_these_kcal_per_mol": 14.2}
{"isomer": "C=C/C=C(\\CCl)C(=O)SC", "enthalpy_above_the_lowest_of_these_kcal_per_mol": 17.9}

## C13H17N (±0.2 kcal/mol)

{"isomer": "Nc1ccc(C/C=C/C2CCC2)cc1", "enthalpy_above_the_lowest_of_these_kcal_per_mol": 0.0}
{"isomer": "Nc1ccc(C/C=C\\C2CCC2)cc1", "enthalpy_above_the_lowest_of_these_kcal_per_mol": 1.2}